**Computed bonds broken and formed (gas phase, 298.15 K, bond dissociation enthalpies in kJ/mol, machine-learned potential, ±2 kJ/mol)**

C#CC1CCCC(F)C1 + hydrogen, [H][H] → ethynylcyclohexane, C#CC1CCCCC1 + hydrogen fluoride, F
Broken: C-F in C#CC1CCCC(F)C1 482, H-H in hydrogen, [H][H] 435
Formed: C-H in ethynylcyclohexane, C#CC1CCCCC1 414, F-H in hydrogen fluoride, F 570
ΔH = 917 - 984 = -67 kJ/mol